Conformers, calculated (isolated molecules, atoms numbered as in the SMILES, hydrogens last, from a machine-learned potential, ±0.4 kJ/mol)

**NCc1cnnc(C(=O)O)n1**

conformer: shape | ΔE (kJ/mol)
1: H12-N1-C2-C3 -161°; N1-C2-C3-C4 22°; N6-C7-C8-O9 -180°; C7-C8-O10-H17 0°; hydrogen bond O10-H···N6 1.98 Å | 0.00
2: H12-N1-C2-C3 -58°; N1-C2-C3-C4 179°; N6-C7-C8-O9 180°; C7-C8-O10-H17 0°; hydrogen bond O10-H···N6 1.99 Å | 1.18
3: H12-N1-C2-C3 -80°; N1-C2-C3-C4 -20°; N6-C7-C8-O9 0°; C7-C8-O10-H17 0°; hydrogen bond O10-H···N11 2.00 Å | 9.79
4: H12-N1-C2-C3 58°; N1-C2-C3-C4 -179°; N6-C7-C8-O9 179°; C7-C8-O10-H17 -180° | 13.17
5: H12-N1-C2-C3 58°; N1-C2-C3-C4 -179°; N6-C7-C8-O9 1°; C7-C8-O10-H17 0°; hydrogen bond O10-H···N11 1.99 Å | 13.29

17
NCc1cnnc(C(=O)O)n1 conformer 1, 0.00 kJ/mol
N 0.53 0.52 -2.93
C 1.19 0.21 -1.68
C 0.20 -0.03 -0.57
C -1.13 -0.40 -0.82
N -1.99 -0.64 0.16
N -1.55 -0.52 1.41
C -0.28 -0.17 1.61
C 0.13 -0.05 3.06
O 1.23 0.26 3.40
O -0.86 -0.33 3.92
N 0.63 0.09 0.67
H 1.16 0.38 -3.71
H 0.25 1.50 -2.96
H 1.75 -0.72 -1.81
H 1.90 0.96 -1.32
H -1.51 -0.50 -1.83
H -1.64 -0.55 3.39

17
NCc1cnnc(C(=O)O)n1 conformer 2, 1.18 kJ/mol
N 0.70 -2.35 1.48
C 0.48 -2.17 0.07
C 0.12 -0.77 -0.39
C -0.09 -0.48 -1.75
N -0.40 0.72 -2.18
N -0.51 1.69 -1.26
C -0.31 1.39 0.01
C -0.45 2.54 0.98
O -0.30 2.42 2.16
O -0.77 3.70 0.39
N 0.01 0.19 0.51
H 1.43 -1.74 1.81
H -0.13 -2.08 1.99
H 1.38 -2.48 -0.48
H -0.31 -2.84 -0.27
H -0.01 -1.25 -2.51
H -0.84 3.52 -0.56

17
NCc1cnnc(C(=O)O)n1 conformer 3, 9.79 kJ/mol
N -0.04 -2.47 1.54
C -0.81 -1.46 0.83
C 0.05 -0.31 0.41
C 1.29 -0.02 0.99
N 2.02 1.03 0.61
N 1.55 1.82 -0.35
C 0.38 1.52 -0.88
C -0.15 2.43 -1.98
O 0.43 3.39 -2.37
O -1.34 2.03 -2.46
N -0.41 0.48 -0.55
H 0.47 -3.06 0.89
H -0.65 -3.08 2.07
H -1.34 -1.82 -0.06
H -1.57 -1.07 1.51
H 1.70 -0.64 1.77
H -1.59 1.23 -1.97

17
NCc1cnnc(C(=O)O)n1 conformer 4, 13.17 kJ/mol
N 0.38 1.45 -2.41
C -0.87 0.99 -1.84
C -0.77 0.24 -0.53
C -1.92 -0.26 0.11
N -1.85 -0.93 1.25
N -0.65 -1.13 1.80
C 0.40 -0.64 1.17
C 1.76 -0.87 1.79
O 2.78 -0.49 1.29
O 1.69 -1.53 2.95
N 0.41 0.04 0.01
H 0.99 0.66 -2.57
H 0.86 2.03 -1.75
H -1.52 1.85 -1.67
H -1.39 0.36 -2.56
H -2.91 -0.12 -0.30
H 2.60 -1.62 3.26

**NCc1cnncc1C(N)=O**

1: H12-N1-C2-C3 -176°; N1-C2-C3-C4 105°; C7-C8-C9-N10 -151°; C8-C9-N10-H18 7°; hydrogen bond N10-H···N1 1.97 Å | 0.00
2: H12-N1-C2-C3 -71°; N1-C2-C3-C4 -120°; C7-C8-C9-N10 32°; C8-C9-N10-H18 177° | 13.36
3: H12-N1-C2-C3 77°; N1-C2-C3-C4 13°; C7-C8-C9-N10 -34°; C8-C9-N10-H18 -176° | 13.98
4: H12-N1-C2-C3 163°; N1-C2-C3-C4 6°; C7-C8-C9-N10 -31°; C8-C9-N10-H18 -16° | 16.17

19
NCc1cnncc1C(N)=O conformer 1, 0.00 kJ/mol
N 0.78 0.78 -1.90
C 0.63 -0.56 -1.34
C -0.44 -0.57 -0.29
C -1.69 -1.13 -0.60
N -2.72 -1.19 0.22
N -2.60 -0.72 1.46
C -1.44 -0.19 1.83
C -0.32 -0.07 1.00
C 0.90 0.55 1.63
N 1.73 1.23 0.80
O 1.09 0.44 2.82
H 1.46 0.77 -2.66
H -0.10 1.10 -2.30
H 1.58 -0.85 -0.90
H 0.37 -1.31 -2.09
H -1.86 -1.56 -1.58
H -1.38 0.16 2.85
H 1.48 1.40 -0.17
H 2.50 1.71 1.22

19
NCc1cnncc1C(N)=O conformer 2, 13.36 kJ/mol
N 0.29 -1.16 2.18
C -0.93 -0.86 1.45
C -0.84 0.23 0.41
C -1.64 1.37 0.53
N -1.65 2.41 -0.31
N -0.86 2.38 -1.37
C -0.06 1.33 -1.55
C 0.01 0.23 -0.69
C 0.93 -0.91 -0.99
N 2.08 -0.58 -1.63
O 0.65 -2.06 -0.70
H 0.95 -1.63 1.57
H 0.72 -0.32 2.53
H -1.70 -0.56 2.17
H -1.27 -1.77 0.97
H -2.32 1.47 1.37
H 0.53 1.37 -2.45
H 2.74 -1.32 -1.80
H 2.39 0.37 -1.70

19
NCc1cnncc1C(N)=O conformer 3, 13.98 kJ/mol
N 2.43 -1.43 -0.68
C 1.14 -1.28 -0.01
C 0.35 -0.13 -0.57
C 0.72 0.48 -1.77
N 0.07 1.50 -2.34
N -1.02 1.99 -1.76
C -1.42 1.46 -0.61
C -0.77 0.40 0.04
C -1.31 -0.15 1.32
N -1.91 0.75 2.15
O -1.24 -1.34 1.59
H 3.09 -0.73 -0.35
H 2.83 -2.33 -0.46
H 1.22 -1.16 1.08
H 0.57 -2.19 -0.16
H 1.59 0.13 -2.31
H -2.32 1.89 -0.20
H -2.23 0.41 3.04
H -1.78 1.73 2.02

19
NCc1cnncc1C(N)=O conformer 4, 16.17 kJ/mol
N 2.50 -0.26 -1.48
C 1.27 0.42 -1.06
C 0.57 -0.31 0.05
C 1.16 -1.43 0.66
N 0.62 -2.12 1.66
N -0.56 -1.75 2.16
C -1.18 -0.71 1.61
C -0.67 0.04 0.54
C -1.45 1.19 -0.02
N -2.80 1.07 0.04
O -0.91 2.18 -0.47
H 2.78 0.09 -2.38
H 3.26 -0.04 -0.84
H 0.60 0.47 -1.92
H 1.42 1.46 -0.75
H 2.10 -1.81 0.30
H -2.13 -0.46 2.07
H -3.24 0.18 0.22
H -3.35 1.79 -0.39

**NCc1cnncn1**

1: H9-N1-C2-C3 166°; N1-C2-C3-C4 -22° | 0.00
2: H9-N1-C2-C3 59°; N1-C2-C3-C4 -180° | 0.75

14
NCc1cnncn1 conformer 1, 0.00 kJ/mol
N -1.46 -1.18 1.22
C -0.84 0.13 1.15
C 0.13 0.22 0.00
C 0.71 -0.90 -0.59
N 1.58 -0.80 -1.59
N 1.90 0.42 -2.03
C 1.33 1.46 -1.43
N 0.45 1.43 -0.43
H -1.92 -1.30 2.11
H -2.17 -1.28 0.51
H -0.26 0.28 2.07
H -1.53 0.97 1.07
H 0.47 -1.90 -0.26
H 1.62 2.43 -1.81

14
NCc1cnncn1 conformer 2, 0.75 kJ/mol
N -1.79 0.42 -1.53
C -0.86 -0.60 -1.10
C 0.10 -0.21 0.00
C 1.05 -1.13 0.49
N 1.90 -0.82 1.45
N 1.85 0.41 1.98
C 0.94 1.24 1.49
N 0.05 1.00 0.52
H -1.28 1.23 -1.86
H -2.33 0.74 -0.74
H -1.41 -1.47 -0.77
H -0.27 -0.92 -1.96
H 1.12 -2.13 0.09
H 0.93 2.23 1.94

**NCc1cnnnc1**

1: H9-N1-C2-C3 72°; N1-C2-C3-C4 32° | 0.00
2: H9-N1-C2-C3 -59°; N1-C2-C3-C4 88° | 3.14

14
NCc1cnnnc1 conformer 1, 0.00 kJ/mol
N 0.68 1.61 -1.20
C -0.19 1.29 -0.08
C -0.11 -0.18 0.25
C 1.04 -0.93 0.09
N 1.10 -2.23 0.42
N 0.03 -2.83 0.91
N -1.11 -2.18 1.08
C -1.19 -0.89 0.75
H 0.31 1.25 -2.06
H 0.76 2.62 -1.30
H -1.24 1.55 -0.24
H 0.15 1.85 0.79
H 1.94 -0.50 -0.32
H -2.15 -0.43 0.91

14
NCc1cnnnc1 conformer 2, 3.14 kJ/mol
N -0.75 0.28 2.07
C 0.25 0.78 1.14
C 0.23 0.11 -0.21
C -0.55 0.56 -1.26
N -0.62 -0.06 -2.44
N 0.09 -1.16 -2.63
N 0.88 -1.65 -1.69
C 0.96 -1.03 -0.51
H -1.68 0.41 1.69
H -0.64 -0.71 2.22
H 1.24 0.64 1.59
H 0.11 1.85 1.02
H -1.15 1.46 -1.18
H 1.63 -1.48 0.21

**NCc1cnno1**

1: H8-N1-C2-C3 -60°; N1-C2-C3-C4 -116° | 0.00
2: H8-N1-C2-C3 -74°; N1-C2-C3-C4 -13° | 0.56

12
NCc1cnno1 conformer 1, 0.00 kJ/mol
N 1.75 -0.28 -1.01
C 0.44 0.37 -1.02
C -0.36 0.20 0.22
C -1.54 -0.40 0.50
N -1.76 -0.26 1.85
N -0.82 0.36 2.39
O 0.13 0.69 1.36
H 2.31 0.09 -0.25
H 1.64 -1.27 -0.84
H 0.59 1.44 -1.20
H -0.14 -0.01 -1.86
H -2.24 -0.91 -0.14

12
NCc1cnno1 conformer 2, 0.56 kJ/mol
N -1.48 0.38 0.97
C -1.04 -0.34 -0.22
C 0.42 -0.15 -0.40
C 1.33 0.69 0.16
N 2.55 0.40 -0.41
N 2.44 -0.53 -1.24
O 1.05 -0.93 -1.28
H -1.18 -0.10 1.81
H -2.48 0.43 1.00
H -1.55 0.08 -1.08
H -1.25 -1.41 -0.21
H 1.20 1.46 0.89

**NCc1cnoc1/C=N/O**

1: H11-N1-C2-C3 -62°; N1-C2-C3-C4 -110°; O6-C7-C8-N9 172°; C8-N9-O10-H17 -180° | 0.00
2: H11-N1-C2-C3 -177°; N1-C2-C3-C4 97°; O6-C7-C8-N9 -166°; C8-N9-O10-H17 -179° | 3.69
3: H11-N1-C2-C3 60°; N1-C2-C3-C4 0°; O6-C7-C8-N9 -179°; C8-N9-O10-H17 -180° | 6.45
4: H11-N1-C2-C3 63°; N1-C2-C3-C4 -135°; O6-C7-C8-N9 -6°; C8-N9-O10-H17 180° | 8.99

17
NCc1cnoc1/C=N/O conformer 1, 0.00 kJ/mol
N 0.65 2.08 0.22
C 1.09 0.99 -0.64
C 0.96 -0.39 -0.06
C 1.99 -1.27 0.36
N 1.54 -2.40 0.84
O 0.16 -2.31 0.75
C -0.16 -1.11 0.22
C -1.58 -0.86 0.06
N -1.98 0.30 -0.29
O -3.36 0.33 -0.40
H -0.33 1.96 0.42
H 1.14 2.04 1.10
H 0.50 1.04 -1.56
H 2.13 1.15 -0.92
H 3.06 -1.12 0.32
H -2.28 -1.67 0.24
H -3.54 1.24 -0.66

17
NCc1cnoc1/C=N/O conformer 2, 3.69 kJ/mol
N 0.91 -1.95 -0.31
C -0.44 -1.48 -0.02
C -0.72 -0.20 -0.74
C -1.38 -0.00 -1.98
N -1.45 1.26 -2.32
O -0.81 1.95 -1.31
C -0.38 1.07 -0.38
C 0.32 1.64 0.74
N 1.00 0.87 1.51
O 1.57 1.61 2.55
H 1.07 -2.84 0.14
H 1.58 -1.30 0.09
H -1.15 -2.23 -0.36
H -0.62 -1.31 1.05
H -1.82 -0.75 -2.62
H 0.27 2.71 0.92
H 2.06 0.94 3.03

17
NCc1cnoc1/C=N/O conformer 3, 6.45 kJ/mol
N -0.13 -0.24 -2.70
C -0.47 -0.28 -1.29
C 0.60 0.20 -0.35
C 1.90 0.68 -0.65
N 2.58 1.02 0.42
O 1.73 0.78 1.49
C 0.56 0.29 1.01
C -0.44 -0.01 2.01
N -1.57 -0.49 1.63
O -2.39 -0.71 2.72
H 0.68 -0.82 -2.90
H 0.10 0.70 -3.00
H -1.37 0.31 -1.14
H -0.74 -1.30 -1.03
H 2.37 0.78 -1.61
H -0.22 0.17 3.06
H -3.19 -1.07 2.32

17
NCc1cnoc1/C=N/O conformer 4, 8.99 kJ/mol
N -1.36 -0.42 -1.61
C -1.08 0.92 -1.11
C -0.53 0.88 0.27
C -0.89 1.68 1.38
N -0.20 1.40 2.46
O 0.65 0.36 2.09
C 0.44 0.07 0.79
C 1.23 -0.97 0.17
N 2.19 -1.52 0.82
O 2.80 -2.49 0.03
H -2.07 -0.86 -1.04
H -1.71 -0.38 -2.56
H -0.35 1.38 -1.79
H -1.96 1.58 -1.11
H -1.63 2.47 1.43
H 0.97 -1.26 -0.84
H 3.49 -2.83 0.62